Computed reaction thermochemistry (isolated molecules, 298.15 K, from a machine-learned potential, ±2 kJ/mol)

reaction	type	heat of reaction (kJ/mol)
O=P(O)(O)CC(F)F + methane, C -> CC(F)F + methylphosphonic acid, CP(=O)(O)O	exchange of groups with methane	-7.3
O=P(O)(O)CC(F)F + methane, C -> CCP(=O)(O)O + FCF	exchange of groups with methane	29.5
O=P(O)(O)CC(F)F + chlorine, ClCl -> O=P(O)(O)C(Cl)C(F)F + hydrogen chloride, Cl	chlorination of a saturated carbon	-86.8
O=P(O)(O)CC(F)F + chlorine, ClCl -> O=P(O)(O)CC(F)(F)Cl + hydrogen chloride, Cl	chlorination of a saturated carbon	-109.2
O=P(O)(O)CCCO -> C=CCP(=O)(O)O + water, O	loss of water	57.1
O=P(O)(O)CCCO -> O=CCCP(=O)(O)O + hydrogen, [H][H]	loss of hydrogen from the alcohol	80.1
O=P(O)(O)CCCO + chlorine, ClCl -> O=P(O)(O)C(Cl)CCO + hydrogen chloride, Cl	chlorination of a saturated carbon	-106.9
O=P(O)(O)CCCO + methane, C -> CCCP(=O)(O)O + methanol, CO	exchange of groups with methane	44.3